Computed isomers (gas phase, 298.15 K)

**C20H29NO2S (±0.3 kcal/mol)**

{"isomer": "O=C(Cc1ccc(O)s1)N1C[C@H]1CC[C@@]12CCCC[C@H]1CCCC2", "relative_enthalpy_kcal_per_mol": 0.0}
{"isomer": "O=C(Cc1ccc(O)s1)N1C[C@H]1CC[C@@]12CCCC[C@@H]1CCCC2", "relative_enthalpy_kcal_per_mol": 3.5}

**C13H19F2N5O (±0.9 kcal/mol)**

{"isomer": "Cc1nncn1C(F)(F)/N=C/[C@H]1CCCNC[C@H](C=O)C1", "relative_enthalpy_kcal_per_mol": 0.0}
{"isomer": "FC(F)[C@]1(Cc2cnno2)CC[C@@H](/N=N/[C@H]2CCCN2)C1", "relative_enthalpy_kcal_per_mol": 35.2}

**C11H16N2O (±0.2 kcal/mol)**

{"isomer": "COc1ccc(C/N=C/N(C)C)cc1", "relative_enthalpy_kcal_per_mol": 0.0}
{"isomer": "COc1ccc(C/N=C\\N(C)C)cc1", "relative_enthalpy_kcal_per_mol": 7.8}

**C7H11NSi (±0.4 kcal/mol)**

{"isomer": "CCc1ncccc1[SiH3]", "relative_enthalpy_kcal_per_mol": 0.0}
{"isomer": "C=CCc1ccc([SiH3])[nH]1", "relative_enthalpy_kcal_per_mol": 15.8}

**C10H13NSSi (±0.2 kcal/mol)**

{"isomer": "C=C[C@H]([SiH3])S/C=C/c1ccncc1", "relative_enthalpy_kcal_per_mol": 0.0}
{"isomer": "C=C[C@H]([SiH3])S/C=C\\c1ccncc1", "relative_enthalpy_kcal_per_mol": 0.5}

**C4H3ClO2 (±0.3 kcal/mol)**

{"isomer": "Oc1ccc(Cl)o1", "relative_enthalpy_kcal_per_mol": 0.0}
{"isomer": "Oc1ccoc1Cl", "relative_enthalpy_kcal_per_mol": 3.5}
{"isomer": "Oc1cocc1Cl", "relative_enthalpy_kcal_per_mol": 4.0}
{"isomer": "O=C(O)C=C=CCl", "relative_enthalpy_kcal_per_mol": 7.9}
{"isomer": "O=C(O)CC#CCl", "relative_enthalpy_kcal_per_mol": 14.6}
{"isomer": "O=C(O)C1=C[C@H]1Cl", "relative_enthalpy_kcal_per_mol": 24.5}